Bonds broken and formed (computed, gas phase, 298.15 K, bond dissociation enthalpies in kJ/mol, machine-learned potential, ±2 kJ/mol):

O=CC1C=CNC=C1 + hydrogen bromide, Br → BrC1C=CNC=C1 + formaldehyde, C=O: ΔH 23.2 kJ/mol
  broken: C-C in O=CC1C=CNC=C1 232.2, Br-H in hydrogen bromide, Br 364.7
  formed: C-Br in BrC1C=CNC=C1 205.2, C-H in formaldehyde, C=O 368.5